## Bond lengths and angles (computed, gas phase, atoms numbered as in the SMILES, hydrogens last)

### NN1CCCCC1

bond	length (Å)
N1-N2	1.426
N2-C3	1.456
C3-C4	1.520
C4-C5	1.523
C5-C6	1.523
C6-C7	1.520
C7-N2	1.458
N1-H8	1.022
N1-H9	1.012
C3-H10	1.105
C3-H11	1.087
C4-H12	1.091
C4-H13	1.092
C5-H14	1.090
C5-H15	1.094
C6-H16	1.092
C6-H17	1.091
C7-H18	1.090
C7-H19	1.106

angle	value (degrees)
N1-N2-C3	107.6
N1-N2-C7	111.7
C3-N2-C7	110.9
N2-C3-C4	110.5
C3-C4-C5	110.7
C4-C5-C6	109.7
C5-C6-C7	110.4
C6-C7-N2	110.7

### CC(=O)N[C@]1(NO)CCO1

bond	length (Å)
C1-C2	1.506
C2=O3	1.221
C2-N4	1.358
N4-C5	1.443
C5-N6	1.442
N6-O7	1.430
C5-C8	1.538
C8-C9	1.529
C9-O10	1.455
O10-C5	1.416
C1-H11	1.087
C1-H12	1.088
C1-H13	1.087
N4-H14	1.005
N6-H15	1.017
O7-H16	0.959
C8-H17	1.084
C8-H18	1.083
C9-H19	1.088
C9-H20	1.087

angle	value (degrees)
C1-C2-O3	122.4
C1-C2-N4	116.1
O3-C2-N4	121.5
C2-N4-C5	122.2
N4-C5-N6	107.2
N4-C5-C8	115.8
N4-C5-O10	109.3
N6-C5-C8	120.2
N6-C5-O10	110.9
C8-C5-O10	92.4
C5-N6-O7	108.2
C5-C8-C9	84.6
C8-C9-O10	91.2
C9-O10-C5	91.8

### C=C(C)C(=O)CCC(=O)O

bond	length (Å)
C1=C2	1.338
C2-C3	1.497
C2-C4	1.490
C4=O5	1.216
C4-C6	1.517
C6-C7	1.515
C7-C8	1.504
C8=O9	1.203
C8-O10	1.346
C1-H11	1.081
C1-H12	1.080
C3-H13	1.089
C3-H14	1.087
C3-H15	1.089
C6-H16	1.090
C6-H17	1.091
C7-H18	1.091
C7-H19	1.087
O10-H20	0.965

angle	value (degrees)
C1-C2-C3	123.2
C1-C2-C4	121.2
C3-C2-C4	115.6
C2-C4-O5	119.8
C2-C4-C6	119.8
O5-C4-C6	120.4
C4-C6-C7	111.1
C6-C7-C8	111.3
C7-C8-O9	125.3
C7-C8-O10	111.9
O9-C8-O10	122.8

### CC(=O)[C@H]1Cc2cc3c(P(C)C)ccc(Cl)c3c(NO)c2[C@H]1Br

bond	length (Å)
C1-C2	1.506
C2=O3	1.210
C2-C4	1.518
C4-C5	1.525
C5-C6	1.503
C6:C7	1.363
C7:C8	1.417
C8:C9	1.435
C9-P10	1.836
P10-C11	1.832
P10-C12	1.842
C9:C13	1.373
C13:C14	1.403
C14:C15	1.369
C15-Cl16	1.749
C15:C17	1.430
C17:C18	1.446
C18-N19	1.394
N19-O20	1.416
C18:C21	1.385
C21-C22	1.494
C22-Br23	1.996
C22-C4	1.535
C21:C6	1.411
C17:C8	1.437
C1-H24	1.091
C1-H25	1.090
C1-H26	1.085
C4-H27	1.097
C5-H28	1.092
C5-H29	1.088
C7-H30	1.081
C11-H31	1.091
C11-H32	1.090
C11-H33	1.089
C12-H34	1.090
C12-H35	1.090
C12-H36	1.088
C13-H37	1.080
C14-H38	1.080
N19-H39	1.007
O20-H40	0.964
C22-H41	1.079

angle	value (degrees)
C1-C2-O3	122.4
C1-C2-C4	116.5
O3-C2-C4	121.1
C2-C4-C5	115.4
C2-C4-C22	115.9
C5-C4-C22	104.9
C4-C5-C6	102.6
C5-C6-C7	128.0
C5-C6-C21	110.6
C7-C6-C21	121.2
C6-C7-C8	120.0
C7-C8-C9	119.2
C7-C8-C17	119.7
C9-C8-C17	121.1

### CC(=O)[C@H]1Cc2cc3c(P(C)C)ccc(Cl)c3c(NO)c2[C@@H]1Br

bond	length (Å)
C1-C2	1.509
C2=O3	1.209
C2-C4	1.532
C4-C5	1.527
C5-C6	1.504
C6:C7	1.363
C7:C8	1.416
C8:C9	1.435
C9-P10	1.836
P10-C11	1.832
P10-C12	1.843
C9:C13	1.373
C13:C14	1.403
C14:C15	1.369
C15-Cl16	1.749
C15:C17	1.430
C17:C18	1.445
C18-N19	1.395
N19-O20	1.418
C18:C21	1.385
C21-C22	1.493
C22-Br23	1.991
C22-C4	1.535
C21:C6	1.409
C17:C8	1.438
C1-H24	1.086
C1-H25	1.089
C1-H26	1.091
C4-H27	1.091
C5-H28	1.091
C5-H29	1.087
C7-H30	1.081
C11-H31	1.090
C11-H32	1.089
C11-H33	1.091
C12-H34	1.088
C12-H35	1.090
C12-H36	1.090
C13-H37	1.080
C14-H38	1.080
N19-H39	1.007
O20-H40	0.963
C22-H41	1.078

angle	value (degrees)
C1-C2-O3	121.4
C1-C2-C4	116.9
O3-C2-C4	121.7
C2-C4-C5	111.9
C2-C4-C22	109.6
C5-C4-C22	105.0
C4-C5-C6	103.0
C5-C6-C7	128.0
C5-C6-C21	110.7
C7-C6-C21	121.2
C6-C7-C8	120.0
C7-C8-C9	119.1
C7-C8-C17	119.7
C9-C8-C17	121.1